Computed positions (pm), relaxed molecules. Atoms in the order of the SMILES, hydrogens last

22
C8H11N3
C -121.1 -159.7 132.4
N -17.1 -88.2 59.3
C -16.6 -113.3 -77.6
C 78.3 -80.7 -166.7
C 211.8 -19.8 -133.0
C 211.4 126.9 -137.4
N 206.4 242.4 -138.8
C 10.7 47.0 105.8
C -74.4 157.2 41.0
C -216.7 143.4 71.1
N -328.8 129.7 96.2
H -113.1 -266.0 110.4
H -105.0 -146.4 239.1
H -222.0 -125.8 108.0
H -103.2 -167.4 -114.1
H 59.6 -104.3 -270.4
H 243.5 -50.9 -33.4
H 287.3 -54.9 -203.4
H 114.9 73.0 88.6
H -4.5 47.8 213.6
H -61.2 155.8 -67.1
H -40.2 254.6 76.0

Bonds of each atom but hydrogen, with their lengths:
C1: N2 145.8, H12 108.8, H13 108.7, H14 109.2
N2: C1 145.8, C3 139.2, C8 145.7
C3: N2 139.2, C4 134.2, H15 108.4
C4: C3 134.2, C5 150.6, H16 108.0
C5: C4 150.6, C6 146.8, H17 109.1, H18 109.0
C6: C5 146.8, N7 115.6
N7: C6 115.6
C8: N2 145.7, C9 153.6, H19 108.8, H20 108.9
C9: C8 153.6, C10 146.1, H21 108.9, H22 109.0
C10: C9 146.1, N11 115.7
N11: C10 115.7

Double bond: C3=C4
Triple bonds: C6#N7, C10#N11

C3=C4 Z: N2 and C5 on the same side

SMILES: CN(/C=C\CC#N)CCC#N

23
C11H11F
F -241.7 373.8 -16.7
C -202.0 240.7 -12.3
C -262.0 167.4 -129.8
C -223.6 21.9 -133.1
C -154.0 -38.6 -40.4
C -83.0 -98.4 52.5
C 63.9 -107.7 53.8
C 142.5 -49.4 -46.1
C 280.7 -59.6 -41.9
C 342.9 -128.2 62.2
C 265.7 -186.5 161.8
C 127.1 -176.2 157.6
H -235.8 199.0 82.4
H -93.1 238.2 -15.3
H -229.7 215.5 -222.2
H -370.7 176.6 -126.0
H -256.9 -35.7 -218.8
H -135.2 -145.0 135.5
H 94.2 3.8 -127.1
H 340.3 -14.0 -119.7
H 450.6 -136.1 65.3
H 313.0 -240.1 243.0
H 67.0 -221.6 235.3

Bonds of each atom but hydrogen, with their lengths:
F1: C2 139.0
C2: F1 139.0, C3 150.9, H13 108.9, H14 109.0
C3: C2 150.9, C4 150.5, H15 109.1, H16 109.2
C4: C3 150.5, C5 130.8, H17 108.5
C5: C4 130.8, C6 131.3
C6: C5 131.3, C7 147.2, H18 108.6
C7: C6 147.2, C8 139.8, C12 139.5
C8: C7 139.8, C9 138.6, H19 108.3
C9: C8 138.6, C10 139.3, H20 108.1
C10: C9 139.3, C11 138.8, H21 108.0
C11: C10 138.8, C12 139.0, H22 108.2
C12: C7 139.5, C11 139.0, H23 108.2

Double bonds: C4=C5, C5=C6
Aromatic bonds: C7:C8, C7:C12, C8:C9, C9:C10, C10:C11, C11:C12

SMILES: FCCC=C=Cc1ccccc1